## Computed vibrations (isolated molecules, harmonic)

### CN(C)CC[C@@H](Cl)OC(F)(F)F, C6H11ClF3NO

Harmonic vibrations (cm^-1): 27, 35, 44, 75, 98, 167, 187, 247, 252, 280, 317, 341, 403, 418, 437, 447, 485, 538, 606, 635, 690, 773, 805, 862, 915, 972, 1036, 1068, 1083, 1094, 1123, 1133, 1185, 1191, 1210, 1243, 1271, 1298, 1310, 1315, 1320, 1384, 1414, 1435, 1444, 1471, 1482, 1496, 1501, 1510, 1512, 1518, 2941, 2943, 2949, 3073, 3081, 3086, 3088, 3124, 3130, 3133, 3144
Zero-point energy: 471 kJ/mol
Entropy at 298.15 K (vibrations below 60 cm^-1 counted as 60): 477.8 J/(mol K)
Rotational constants (GHz): 0.977, 0.572, 0.417

### CN(C)CC[C@@H](Cl)c1cccs1, C9H14ClNS

Harmonic vibrations (cm^-1): 28, 38, 49, 93, 103, 152, 210, 241, 257, 290, 324, 339, 400, 419, 437, 526, 550, 588, 600, 656, 712, 760, 782, 804, 847, 871, 893, 916, 968, 1043, 1064, 1068, 1079, 1098, 1102, 1124, 1165, 1183, 1214, 1231, 1254, 1286, 1311, 1313, 1348, 1376, 1408, 1416, 1443, 1470, 1480, 1487, 1495, 1501, 1507, 1512, 1518, 1579, 2929, 2937, 2943, 3056, 3070, 3076, 3083, 3105, 3124, 3128, 3129, 3212, 3226, 3254
Zero-point energy: 569 kJ/mol
Entropy at 298.15 K (vibrations below 60 cm^-1 counted as 60): 476.6 J/(mol K)
Rotational constants (GHz): 0.878, 0.542, 0.393

### COC(=O)[C@@H](Cl)CCC(C)C, C8H15ClO2

Harmonic vibrations (cm^-1): 27, 33, 59, 105, 115, 143, 159, 210, 221, 232, 239, 256, 288, 347, 398, 406, 451, 524, 644, 721, 780, 822, 860, 888, 931, 961, 973, 1010, 1020, 1067, 1091, 1152, 1169, 1186, 1204, 1209, 1228, 1236, 1272, 1307, 1326, 1362, 1380, 1405, 1407, 1409, 1424, 1480, 1482, 1494, 1497, 1498, 1503, 1507, 1512, 1519, 1803, 3005, 3020, 3026, 3030, 3059, 3062, 3067, 3098, 3104, 3110, 3112, 3119, 3126, 3151, 3185
Zero-point energy: 588 kJ/mol
Entropy at 298.15 K (vibrations below 60 cm^-1 counted as 60): 486.3 J/(mol K)
Rotational constants (GHz): 1.295, 0.486, 0.381

### COC(=O)[C@@H](Cl)CCCCO, C7H13ClO3

Harmonic vibrations (cm^-1): 40, 42, 92, 113, 122, 146, 158, 210, 233, 254, 278, 340, 352, 367, 487, 522, 555, 626, 721, 750, 831, 836, 885, 912, 978, 1006, 1029, 1077, 1110, 1120, 1122, 1186, 1195, 1205, 1217, 1236, 1262, 1300, 1330, 1344, 1387, 1396, 1411, 1416, 1431, 1483, 1483, 1493, 1498, 1507, 1508, 1521, 1782, 3021, 3030, 3043, 3069, 3072, 3079, 3085, 3097, 3112, 3127, 3157, 3191, 3779
Zero-point energy: 531 kJ/mol
Entropy at 298.15 K (vibrations below 60 cm^-1 counted as 60): 468.2 J/(mol K)
Rotational constants (GHz): 1.194, 0.604, 0.458